**Conformers of Cc1ccc(CS[C@@H]2Cc3cccnc32)c(C)c1CN (calculated, isolated molecules, atoms numbered as in the SMILES, hydrogens last, ±0.1 kcal/mol)**

| conformer | shape | ΔE (kcal/mol) |
| --- | --- | --- |
| 1 | C4-C5-C6-S7 -106°; C5-C6-S7-C8 60°; C6-S7-C8-C9 167°; C16-C18-C19-N20 88°; C18-C19-N20-H39 59° | 0.00 |
| 2 | C4-C5-C6-S7 -49°; C5-C6-S7-C8 -69°; C6-S7-C8-C9 68°; C16-C18-C19-N20 82°; C18-C19-N20-H39 61° | 1.18 |
| 3 | C4-C5-C6-S7 59°; C5-C6-S7-C8 64°; C6-S7-C8-C9 177°; C16-C18-C19-N20 -77°; C18-C19-N20-H39 57° | 1.43 |
| 4 | C4-C5-C6-S7 109°; C5-C6-S7-C8 -59°; C6-S7-C8-C9 -73°; C16-C18-C19-N20 -97°; C18-C19-N20-H39 56° | 1.65 |
| 5 | C4-C5-C6-S7 105°; C5-C6-S7-C8 -58°; C6-S7-C8-C9 -75°; C16-C18-C19-N20 88°; C18-C19-N20-H39 57° | 2.03 |